Geometry of CC(C)(C)CC(C)(C)S, C8H18S, calculated (isolated molecules, Å, at the energy minimum)

27
CC(C)(C)CC(C)(C)S C8H18S
C -2.186 0.949 1.077
C -0.863 0.897 0.307
C 0.120 1.854 0.976
C -1.146 1.369 -1.121
C -0.408 -0.577 0.350
C 0.994 -1.051 -0.085
C 1.462 -0.506 -1.430
C 0.943 -2.577 -0.158
S 2.195 -0.583 1.229
H -2.922 0.274 0.636
H -2.044 0.663 2.119
H -2.599 1.959 1.054
H -0.304 2.860 0.993
H 0.323 1.558 2.006
H 1.072 1.899 0.449
H -1.830 0.683 -1.625
H -0.245 1.452 -1.722
H -1.619 2.352 -1.097
H -1.119 -1.139 -0.266
H -0.547 -0.941 1.372
H 2.393 -0.994 -1.720
H 1.646 0.564 -1.391
H 0.716 -0.709 -2.202
H 1.929 -2.988 -0.373
H 0.265 -2.885 -0.957
H 0.591 -3.000 0.782
H 3.182 -1.379 0.797

Rotational constants (GHz): 1.920, 0.918, 0.837